Heats of reaction, calculated (gas phase, 298.15 K, machine-learned potential, ±0.6 kcal/mol):

| reaction | type | heat of reaction (kcal/mol) | ΔG (kcal/mol) |
| --- | --- | --- | --- |
| CSCC(=O)NO + ClCl (chlorine) ⇌ O=C(CSCCl)NO + Cl (hydrogen chloride) | chlorination of a saturated carbon | -26.3 | -25.4 |
| CSCC(=O)NO + C (methane) ⇌ CC(=O)NO + CSC (dimethyl sulfide) | exchange of groups with methane | 3.2 | 1.3 |
| CSCC(=O)NO + O (water) ⇌ CSCC(=O)O + NO (hydroxylamine) | hydrolysis of the C(=O)-N bond | 4.5 | 3.1 |
| CSCC(=O)NO + C (methane) ⇌ CCSC + O=CNO | exchange of groups with methane | 10.1 | 8.0 |
| CSCC(=O)NO + ClCl (chlorine) ⇌ CSC(Cl)C(=O)NO + Cl (hydrogen chloride) | chlorination of a saturated carbon | -25.2 | -24.4 |
| CSCC(=O)NO + OO (hydrogen peroxide) ⇌ CS(=O)CC(=O)NO + O (water) | oxidation of the sulfur atom with hydrogen peroxide | -54.7 | -52.3 |
| CSCC(=O)NCBr + Cl (hydrogen chloride) ⇌ CSCC(=O)NCCl + Br (hydrogen bromide) | exchange of bromine for chlorine | 2.3 | 2.1 |
| CSCC(=O)NCBr + N (ammonia) ⇌ CSCC(=O)NCN + Br (hydrogen bromide) | exchange of bromine for amino | 2.4 | 2.8 |
| CSCC(=O)NCBr + ClCl (chlorine) ⇌ CSC(Cl)C(=O)NCBr + Cl (hydrogen chloride) | chlorination of a saturated carbon | -24.1 | -23.6 |
| CSCC(=O)NCBr + OO (hydrogen peroxide) ⇌ CS(=O)CC(=O)NCBr + O (water) | oxidation of the sulfur atom with hydrogen peroxide | -52.4 | -50.7 |
| CSCC(=O)NCBr + C (methane) ⇌ CCSC + O=CNCBr | exchange of groups with methane | 12.4 | 9.6 |
| CSCC(=O)NCBr + O (water) ⇌ CSCC(=O)O + NCBr | hydrolysis of the C(=O)-N bond | 5.1 | 3.4 |
| CSCC(=O)NCBr + ClCl (chlorine) ⇌ O=C(CSCCl)NCBr + Cl (hydrogen chloride) | chlorination of a saturated carbon | -26.1 | -25.2 |
| CSCC(=O)NCBr + C (methane) ⇌ CC(=O)NCBr + CSC (dimethyl sulfide) | exchange of groups with methane | 5.1 | 2.2 |
| O=C(CB(O)O)N=CCc1ccccc1 + ClCl (chlorine) ⇌ O=C(N=CCc1ccccc1)C(Cl)B(O)O + Cl (hydrogen chloride) | chlorination of a saturated carbon | -23.2 | -22.4 |
| O=C(CB(O)O)N=CCc1ccccc1 + ClCl (chlorine) ⇌ O=C(CB(O)O)N=CCc1ccccc1Cl + Cl (hydrogen chloride) | chlorination of the aromatic ring | -29.2 | -28.7 |
| O=C(CB(O)O)N=CCc1ccccc1 + C (methane) ⇌ CC=NC(=O)CB(O)O + Cc1ccccc1 (toluene) | exchange of groups with methane | 2.5 | -1.4 |
| O=C(CB(O)O)N=CCc1ccccc1 + O[N+](=O)[O-] (nitric acid) ⇌ O=C(CB(O)O)N=CCc1ccc([N+](=O)[O-])cc1 + O (water) | nitration of the aromatic ring with nitric acid | -30.1 | -28.4 |
| O=C(CB(O)O)N=CCc1ccccc1 + ClCl (chlorine) ⇌ O=C(CB(O)O)N=CCc1ccc(Cl)cc1 + Cl (hydrogen chloride) | chlorination of the aromatic ring | -28.7 | -28.4 |
| O=C(CB(O)O)N=CCc1ccccc1 + C (methane) ⇌ C=NC(=O)CB(O)O + CCc1ccccc1 (ethylbenzene) | exchange of groups with methane | 9.5 | 6.3 |
| O=C(CB(O)O)N=CCc1ccccc1 + ClCl (chlorine) ⇌ O=C(CB(O)O)N=CC(Cl)c1ccccc1 + Cl (hydrogen chloride) | chlorination of a saturated carbon | -26.3 | -25.8 |
| O=C(CB(O)O)N=CCc1ccccc1 + O[N+](=O)[O-] (nitric acid) ⇌ O=C(CB(O)O)N=CCc1ccccc1[N+](=O)[O-] + O (water) | nitration of the aromatic ring with nitric acid | -27.6 | -25.7 |
| O=CCC=NCCl + OO (hydrogen peroxide) ⇌ O=C(O)CC=NCCl + O (water) | oxidation of the C(=O)-H group with hydrogen peroxide | -88.6 | -87.3 |
| O=CCC=NCCl + CN (methylamine) ⇌ CN=CCC=NCCl + O (water) | imine formation with methylamine | -2.1 | -0.4 |
| O=CCC=NCCl + C (methane) ⇌ C=O (formaldehyde) + CCC=NCCl | exchange of groups with methane | 8.8 | 7.7 |
| O=CCC=NCCl + NO (hydroxylamine) ⇌ ON=CCC=NCCl + O (water) | oxime formation | -13.1 | -11.4 |
| O=CCC=NCCl + [H][H] (hydrogen) ⇌ OCCC=NCCl | hydrogenation of the C=O bond | -20.8 | -11.4 |
| O=CCC=NCCl + CO (methanol) ⇌ COC(O)CC=NCCl | addition of methanol to the carbonyl group | -14.5 | -1.1 |
| O=CCC=NCCl + ClCl (chlorine) ⇌ O=CCC=NC(Cl)Cl + Cl (hydrogen chloride) | chlorination of a saturated carbon | -27.3 | -26.5 |
| O=CCC=NCCl + O (water) ⇌ O=CCC=NCO + Cl (hydrogen chloride) | exchange of chlorine for hydroxyl | 2.2 | 2.6 |